## Bond dissociation enthalpy by substituent, computed (isolated molecules, 298.15 K, ±2 kJ/mol)

substituent: molecule; product; bond dissociation enthalpy (kJ/mol)
cyano: N#Cc1cccc(S(=O)(=O)NCCO)c1; N#Cc1c[c]ccc1 + O=[S](=O)NCCO; 351
nitro: O=[N+]([O-])c1cccc(S(=O)(=O)NCCO)c1; O=[N+]([O-])c1c[c]ccc1 + O=[S](=O)NCCO; 351
bromo: O=S(=O)(NCCO)c1cccc(Br)c1; O=[S](=O)NCCO + Brc1c[c]ccc1; 353
acetyl: CC(=O)c1cccc(S(=O)(=O)NCCO)c1; CC(=O)c1c[c]ccc1 + O=[S](=O)NCCO; 353
chloro: O=S(=O)(NCCO)c1cccc(Cl)c1; O=[S](=O)NCCO + Clc1c[c]ccc1; 353
fluoro: O=S(=O)(NCCO)c1cccc(F)c1; O=[S](=O)NCCO + Fc1c[c]ccc1; 353
carboxy: O=C(O)c1cccc(S(=O)(=O)NCCO)c1; O=C(O)c1c[c]ccc1 + O=[S](=O)NCCO; 354
methoxycarbonyl: COC(=O)c1cccc(S(=O)(=O)NCCO)c1; COC(=O)c1c[c]ccc1 + O=[S](=O)NCCO; 355
cyclopropyl: O=S(=O)(NCCO)c1cccc(C2CC2)c1; O=[S](=O)NCCO + [c]1cccc(C2CC2)c1; 356
H: O=S(=O)(NCCO)c1ccccc1; O=[S](=O)NCCO + [c]1ccccc1; 357
vinyl: C=Cc1cccc(S(=O)(=O)NCCO)c1; C=Cc1c[c]ccc1 + O=[S](=O)NCCO; 357
methylthio: CSc1cccc(S(=O)(=O)NCCO)c1; CSc1c[c]ccc1 + O=[S](=O)NCCO; 357
isopropyl: CC(C)c1cccc(S(=O)(=O)NCCO)c1; CC(C)c1c[c]ccc1 + O=[S](=O)NCCO; 358
ethyl: CCc1cccc(S(=O)(=O)NCCO)c1; CCc1c[c]ccc1 + O=[S](=O)NCCO; 358
methyl: Cc1cccc(S(=O)(=O)NCCO)c1; Cc1c[c]ccc1 + O=[S](=O)NCCO; 358
hydroxy: O=S(=O)(NCCO)c1cccc(O)c1; O=[S](=O)NCCO + Oc1c[c]ccc1; 359
acetamido: CC(=O)Nc1cccc(S(=O)(=O)NCCO)c1; CC(=O)Nc1c[c]ccc1 + O=[S](=O)NCCO; 360
amino: Nc1cccc(S(=O)(=O)NCCO)c1; Nc1c[c]ccc1 + O=[S](=O)NCCO; 360
tert-butyl: CC(C)(C)c1cccc(S(=O)(=O)NCCO)c1; CC(C)(C)c1c[c]ccc1 + O=[S](=O)NCCO; 362
dimethylamino: CN(C)c1cccc(S(=O)(=O)NCCO)c1; CN(C)c1c[c]ccc1 + O=[S](=O)NCCO; 363

cyclopropyl: CS(=O)(=O)CNc1cccc(C2CC2)c1; [CH2]S(C)(=O)=O + [NH]c1cccc(C2CC2)c1; 317
acetoxy: CC(=O)Oc1cccc(NCS(C)(=O)=O)c1; CC(=O)Oc1cccc([NH])c1 + [CH2]S(C)(=O)=O; 318
methylthio: CSc1cccc(NCS(C)(=O)=O)c1; CSc1cccc([NH])c1 + [CH2]S(C)(=O)=O; 320
hydroxy: CS(=O)(=O)CNc1cccc(O)c1; [CH2]S(C)(=O)=O + [NH]c1cccc(O)c1; 320
H: CS(=O)(=O)CNc1ccccc1; [CH2]S(C)(=O)=O + [NH]c1ccccc1; 320
methyl: Cc1cccc(NCS(C)(=O)=O)c1; Cc1cccc([NH])c1 + [CH2]S(C)(=O)=O; 320
tert-butyl: CC(C)(C)c1cccc(NCS(C)(=O)=O)c1; CC(C)(C)c1cccc([NH])c1 + [CH2]S(C)(=O)=O; 320
hydroxymethyl: CS(=O)(=O)CNc1cccc(CO)c1; [CH2]S(C)(=O)=O + [NH]c1cccc(CO)c1; 320
vinyl: C=Cc1cccc(NCS(C)(=O)=O)c1; C=Cc1cccc([NH])c1 + [CH2]S(C)(=O)=O; 320
isopropyl: CC(C)c1cccc(NCS(C)(=O)=O)c1; CC(C)c1cccc([NH])c1 + [CH2]S(C)(=O)=O; 321
methoxycarbonyl: COC(=O)c1cccc(NCS(C)(=O)=O)c1; COC(=O)c1cccc([NH])c1 + [CH2]S(C)(=O)=O; 321
mercapto: CS(=O)(=O)CNc1cccc(S)c1; [CH2]S(C)(=O)=O + [NH]c1cccc(S)c1; 321
fluoro: CS(=O)(=O)CNc1cccc(F)c1; [CH2]S(C)(=O)=O + [NH]c1cccc(F)c1; 322
amino: CS(=O)(=O)CNc1cccc(N)c1; [CH2]S(C)(=O)=O + [NH]c1cccc(N)c1; 322
chloro: CS(=O)(=O)CNc1cccc(Cl)c1; [CH2]S(C)(=O)=O + [NH]c1cccc(Cl)c1; 322
bromo: CS(=O)(=O)CNc1cccc(Br)c1; [CH2]S(C)(=O)=O + [NH]c1cccc(Br)c1; 322
methylsulfonyl: CS(=O)(=O)CNc1cccc(S(C)(=O)=O)c1; [CH2]S(C)(=O)=O + CS(=O)(=O)c1cccc([NH])c1; 323
acetyl: CC(=O)c1cccc(NCS(C)(=O)=O)c1; CC(=O)c1cccc([NH])c1 + [CH2]S(C)(=O)=O; 323
trifluoromethyl: CS(=O)(=O)CNc1cccc(C(F)(F)F)c1; [CH2]S(C)(=O)=O + [NH]c1cccc(C(F)(F)F)c1; 323
cyano: CS(=O)(=O)CNc1cccc(C#N)c1; [CH2]S(C)(=O)=O + N#Cc1cccc([NH])c1; 324

fluoro: OCC(Br)CF; O[CH]C(Br)CF + [H]; 389
vinyl: C=CCC(Br)CO; C=CCC(Br)[CH]O + [H]; 389
cyano: N#CCC(Br)CO; N#CCC(Br)[CH]O + [H]; 389
chloro: OCC(Br)CCl; O[CH]C(Br)CCl + [H]; 390
H: CC(Br)CO; CC(Br)[CH]O + [H]; 390
methyl: CCC(Br)CO; CCC(Br)[CH]O + [H]; 391
ethyl: CCCC(Br)CO; CCCC(Br)[CH]O + [H]; 391
hydroxymethyl: OCCC(Br)CO; O[CH]C(Br)CCO + [H]; 392